Acidities, computed (isolated molecules, 298.15 K, machine-learned potential, ±0.6 kcal/mol):

CSc1ccc(O)cn1

ion formed	atom	deprotonation enthalpy (kcal/mol)
CSc1ccc([O-])cn1	O	341.6

CC(C)(C)C(O)=CC(=O)CC1CO1

ion formed	atom	deprotonation enthalpy (kcal/mol)
CC(C)(C)C([O-])=CC(=O)CC1CO1	O	338.3
CC(C)(C)C(O)=CC(=O)[CH-]C1CO1	C	347.2

CS(=O)(=O)OC1CCCC(C(=O)O)C1

ion formed	atom	deprotonation enthalpy (kcal/mol)
CS(=O)(=O)OC1CCCC(C(=O)[O-])C1	O	330.2
CS(=O)(=O)OC1CCC[C-](C(=O)O)C1	C	353.3
[CH2-]S(=O)(=O)OC1CCCC(C(=O)O)C1	C	360.3

NC(=O)CC=CCC(=O)O

ion formed	atom	deprotonation enthalpy (kcal/mol)
NC(=O)CC=CCC(=O)[O-]	O	328.8
[NH-]C(=O)CC=CCC(=O)O	N	344.1
NC(=O)CC=C[CH-]C(=O)O	C	345.5
NC(=O)[CH-]C=CCC(=O)O	C	353.1

CC(C)(C)C1CCC(C(=O)O)C1

ion formed	atom	deprotonation enthalpy (kcal/mol)
CC(C)(C)C1CCC(C(=O)[O-])C1	O	342.7
CC(C)(C)C1CC[C-](C(=O)O)C1	C	368.2

O=C(NC1OOC2CCCCC21)c1cc2c(nn1)CCCC2

ion formed	atom	deprotonation enthalpy (kcal/mol)
O=C([N-]C1OOC2CCCCC21)c1cc2c(nn1)CCCC2	N	350.7